Conformers, computed (isolated molecules, atoms numbered as in the SMILES, hydrogens last, machine-learned potential, ±0.4 kJ/mol):

CC(C)(C)[C@H]1C[C@@H](C#N)N(C(=O)OCC(=O)c2cnsn2)[C@H]1S

conformer	shape	ΔE (kJ/mol)
1	C1-C2-C5-C6 73°; C7-N10-C11-O12 -3°; N10-C11-O13-C14 -168°; C11-O13-C14-C15 77°; O13-C14-C15-O16 3°	0.00
2	C1-C2-C5-C6 -169°; C7-N10-C11-O12 -9°; N10-C11-O13-C14 -178°; C11-O13-C14-C15 53°; O13-C14-C15-O16 -157°	1.04
3	C1-C2-C5-C6 72°; C7-N10-C11-O12 -1°; N10-C11-O13-C14 171°; C11-O13-C14-C15 -73°; O13-C14-C15-O16 -3°	1.16
4	C1-C2-C5-C6 -46°; C7-N10-C11-O12 -10°; N10-C11-O13-C14 -172°; C11-O13-C14-C15 107°; O13-C14-C15-O16 141°	5.00
5	C1-C2-C5-C6 -170°; C7-N10-C11-O12 -171°; N10-C11-O13-C14 -173°; C11-O13-C14-C15 73°; O13-C14-C15-O16 4°	5.04

CC(C)(C)[C@H]1C[C@@H](C#N)N(C(=O)OCC(=O)c2cnsn2)[C@@H]1S

conformer	shape	ΔE (kJ/mol)
1	C1-C2-C5-C6 58°; C7-N10-C11-O12 -166°; N10-C11-O13-C14 -175°; C11-O13-C14-C15 74°; O13-C14-C15-O16 1°	0.00
2	C1-C2-C5-C6 -63°; C7-N10-C11-O12 -166°; N10-C11-O13-C14 -177°; C11-O13-C14-C15 74°; O13-C14-C15-O16 1°	4.14
3	C1-C2-C5-C6 177°; C7-N10-C11-O12 -170°; N10-C11-O13-C14 169°; C11-O13-C14-C15 -72°; O13-C14-C15-O16 2°	5.80
4	C1-C2-C5-C6 177°; C7-N10-C11-O12 -172°; N10-C11-O13-C14 165°; C11-O13-C14-C15 -121°; O13-C14-C15-O16 -133°	6.64
5	C1-C2-C5-C6 -63°; C7-N10-C11-O12 -167°; N10-C11-O13-C14 -178°; C11-O13-C14-C15 56°; O13-C14-C15-O16 -153°	7.43